## Reaction energies, calculated (gas phase, 298.15 K, machine-learned potential, ±0.6 kcal/mol)

reaction,reaction enthalpy (kcal/mol)
OCc1cc(S)[nH]n1 + O[N+](=O)[O-] -> O=[N+]([O-])c1c(CO)n[nH]c1S + O,-29.9
OCc1cc(S)[nH]n1 + ClCl -> OCc1n[nH]c(S)c1Cl + Cl,-26.1